Electron affinities of radicals (computed, isolated molecules, 298.15 K, machine-learned potential, ±1.8 kJ/mol)

radical: anion; electron affinity (kJ/mol)
O=C1[CH]CC1[SiH3]: O=C1[CH-]CC1[SiH3]; 195.8
O=CC1C[CH]C1=O: O=CC1C[CH-]C1=O; 215.2
O=C1CC[C]1[SiH3]: O=C1CC[C-]1[SiH3]; 218.9
O=C[C]1CCC1=O: O=C[C-]1CCC1=O; 277.5